Geometry, calculated (isolated molecules, Å, at the energy minimum):

CC(C)(C)[C@@H](C#N)C[C@@H]1CO1, C9H15NO

Rotational constants (GHz): 1.654, 0.696, 0.581

26
C9H15NO
C -2.0233 -0.5483 0.0484
C -0.7066 -0.8985 -0.6419
C -0.7477 -0.4472 -2.0994
C -0.5092 -2.4127 -0.5836
C 0.4639 -0.2216 0.1207
C 1.7513 -0.6103 -0.4722
N 2.7626 -0.8918 -0.9584
C 0.3918 1.3092 0.2040
C 1.4947 1.8786 1.0495
C 1.3007 2.0958 2.4820
O 1.2642 3.1905 1.5610
H -1.9862 -0.7889 1.1124
H -2.2752 0.5057 -0.0580
H -2.8330 -1.1263 -0.3966
H 0.1936 -0.6622 -2.6059
H -0.9508 0.6198 -2.1858
H -1.5414 -0.9783 -2.6249
H -1.3391 -2.9152 -1.0800
H 0.4140 -2.7127 -1.0786
H -0.4727 -2.7614 0.4499
H 0.4592 -0.6192 1.1407
H 0.4451 1.7388 -0.7968
H -0.5585 1.6044 0.6457
H 2.5065 1.7173 0.6933
H 2.1519 2.0890 3.1493
H 0.3440 1.8454 2.9252

CC(C)(C)[C@@H](C#N)CCN, C8H16N2

Rotational constants (GHz): 1.683, 0.957, 0.766

26
C8H16N2
C 2.0409 -0.3740 0.2104
C 0.8518 -0.5835 -0.7256
C 0.4640 -2.0597 -0.7511
C 1.2587 -0.1412 -2.1308
C -0.3333 0.2974 -0.2521
C -1.4456 0.2171 -1.2083
N -2.3375 0.1279 -1.9401
C -0.8769 -0.0149 1.1480
C -1.8629 1.0391 1.6322
N -1.1919 2.3323 1.7594
H 1.8504 -0.7572 1.2118
H 2.9107 -0.9012 -0.1820
H 2.2954 0.6842 0.2886
H 1.2918 -2.6528 -1.1409
H 0.2301 -2.4313 0.2464
H -0.4017 -2.2267 -1.3929
H 2.1194 -0.7190 -2.4685
H 1.5341 0.9145 -2.1416
H 0.4492 -0.2898 -2.8449
H -0.0001 1.3383 -0.2476
H -1.3598 -0.9926 1.1523
H -0.0411 -0.0598 1.8476
H -2.6668 1.1469 0.9032
H -2.3191 0.6931 2.5652
H -0.5941 2.3390 2.5755
H -1.8658 3.0739 1.8860